Computed conformers (gas phase, atoms numbered as in the SMILES, hydrogens last, from a machine-learned potential, ±0.1 kcal/mol)

ON[C@@]1(C(F)(F)F)C[C@@H]2[C@H](/C(Cl)=C/c3cnsn3)CC[C@@H]21

conformer  shape                                                                                             energy above the lowest (kcal/mol)
1          H22-O1-N2-C3 127°; O1-N2-C3-C4 59°; N2-C3-C4-F5 165°; C9-C10-C11-Cl12 61°; C11-C13-C14-C15 -2°    0.00
2          H22-O1-N2-C3 -114°; O1-N2-C3-C4 84°; N2-C3-C4-F5 173°; C9-C10-C11-Cl12 60°; C11-C13-C14-C15 -1°   0.45
3          H22-O1-N2-C3 127°; O1-N2-C3-C4 59°; N2-C3-C4-F5 164°; C9-C10-C11-Cl12 -175°; C11-C13-C14-C15 1°   0.65
4          H22-O1-N2-C3 -126°; O1-N2-C3-C4 -65°; N2-C3-C4-F5 -62°; C9-C10-C11-Cl12 60°; C11-C13-C14-C15 -1°  0.81

ON[C@@]1(C(F)(F)F)C[C@@H]2[C@H]1CC[C@H]2/C(Cl)=C\c1cnsn1

conformer  shape                                                                                                energy above the lowest (kcal/mol)
1          H22-O1-N2-C3 -113°; O1-N2-C3-C4 79°; N2-C3-C4-F5 -63°; C12-C13-C14-Cl15 18°; C14-C16-C17-C18 176°    0.00
2          H22-O1-N2-C3 123°; O1-N2-C3-C4 60°; N2-C3-C4-F5 171°; C12-C13-C14-Cl15 54°; C14-C16-C17-C18 169°     0.36
3          H22-O1-N2-C3 -126°; O1-N2-C3-C4 -67°; N2-C3-C4-F5 -56°; C12-C13-C14-Cl15 38°; C14-C16-C17-C18 164°   0.51
4          H22-O1-N2-C3 -127°; O1-N2-C3-C4 -160°; N2-C3-C4-F5 60°; C12-C13-C14-Cl15 81°; C14-C16-C17-C18 -165°  0.69
5          H22-O1-N2-C3 118°; O1-N2-C3-C4 -173°; N2-C3-C4-F5 -177°; C12-C13-C14-Cl15 52°; C14-C16-C17-C18 168°  0.84

ON[C@@]1(C(F)(F)F)CC[C@@H](Cl)CN1

conformer  shape                                                                                                                                            energy above the lowest (kcal/mol)
1          H14-O1-N2-C3 -122°; O1-N2-C3-C4 -65°; N2-C3-C4-F5 -48°; N2 on C3 equatorial; C4 on C3 axial; Cl11 on C10 axial                                   0.00
2          H14-O1-N2-C3 -40°; O1-N2-C3-C4 174°; N2-C3-C4-F5 -178°; N2 on C3 equatorial; C4 on C3 axial; Cl11 on C10 axial; hydrogen bond O1-H···N13 2.13 Å  0.14
3          H14-O1-N2-C3 129°; O1-N2-C3-C4 55°; N2-C3-C4-F5 163°                                                                                             0.67
4          H14-O1-N2-C3 -128°; O1-N2-C3-C4 -173°; N2-C3-C4-F5 176°; N2 on C3 axial; C4 on C3 equatorial; Cl11 on C10 equatorial                             1.01
5          H14-O1-N2-C3 -127°; O1-N2-C3-C4 178°; N2-C3-C4-F5 175°; N2 on C3 equatorial; C4 on C3 axial; Cl11 on C10 axial; hydrogen bond N13-H···O1 2.22 Å  1.24

ON[C@@]1(C(F)(F)F)CC[C@H](Cl)CN1

conformer  shape                                                                                                                                         energy above the lowest (kcal/mol)
1          H14-O1-N2-C3 -127°; O1-N2-C3-C4 -60°; N2-C3-C4-F5 -44°; N2 on C3 axial; C4 on C3 equatorial; Cl11 on C10 axial                                0.00
2          H14-O1-N2-C3 127°; O1-N2-C3-C4 64°; N2-C3-C4-F5 168°; N2 on C3 axial; C4 on C3 equatorial; Cl11 on C10 axial                                  0.69
3          H14-O1-N2-C3 47°; O1-N2-C3-C4 59°; N2-C3-C4-F5 -65°; N2 on C3 axial; C4 on C3 equatorial; Cl11 on C10 axial; hydrogen bond O1-H···N13 2.18 Å  2.05
4          H14-O1-N2-C3 111°; O1-N2-C3-C4 -89°; N2-C3-C4-F5 175°; N2 on C3 axial; C4 on C3 equatorial; Cl11 on C10 axial                                 2.41
5          H14-O1-N2-C3 128°; O1-N2-C3-C4 179°; N2-C3-C4-F5 -179°; N2 on C3 axial; C4 on C3 equatorial; Cl11 on C10 axial                                4.54